Computed isomers (isolated molecules, 298.15 K)

C15H13NO (±0.7 kcal/mol):

| isomer | enthalpy above the lowest of these (kcal/mol) |
| --- | --- |
| NC(=O)c1cccc(/C=C/c2ccccc2)c1 | 0.0 |
| C=Cc1cccc(C(N)=O)c1-c1ccccc1 | 3.7 |
| N#Cc1cc(Cc2ccccc2)ccc1CO | 14.1 |
| COc1cc(C#N)cc(Cc2ccccc2)c1 | 20.1 |
| c1coc(NCc2ccc3ccccc3c2)c1 | 20.9 |
| C=Cc1cncc(C(=O)Cc2ccccc2)c1 | 23.4 |
| C(=C\[C@H]1COc2cnccc21)/c1ccccc1 | 29.5 |
| C#CCc1cncc(COc2ccccc2)c1 | 62.0 |

C6H7BN6O4S (±0.3 kcal/mol):

| isomer | enthalpy above the lowest of these (kcal/mol) |
| --- | --- |
| OCCc1nsc(/N=N/c2noc(B(O)O)n2)n1 | 0.0 |
| OCCc1nsc(/N=N\c2noc(B(O)O)n2)n1 | 8.4 |